## Bond dissociation enthalpies, calculated (gas phase, 298.15 K, some bonds left out, ±2 kJ/mol)

### Nc1ccncc1CO

bond	radicals formed	bond dissociation enthalpy (kJ/mol)
C-O	[CH2]c1cnccc1N + [OH] (hydroxyl radical)	351.6
C-H	Nc1ccncc1[CH]O + [H] (hydrogen atom)	362.3
N-H	[NH]c1ccncc1CO + [H] (hydrogen atom)	409.9
C-C	Nc1[c]cncc1 + [CH2]O	431.2
O-H	Nc1ccncc1C[O] + [H] (hydrogen atom)	445.9
C-H	Nc1ccn[c]c1CO + [H] (hydrogen atom)	447.4
C-H	Nc1c[c]ncc1CO + [H] (hydrogen atom)	449.0
C-N	[NH2] (amino radical) + OCc1[c]ccnc1	457.9
C-H	Nc1[c]cncc1CO + [H] (hydrogen atom)	475.6

### C=CC(CN)SC=Cc1ccc(C#N)cc1

bond	radicals formed	bond dissociation enthalpy (kJ/mol)
C-S	C=C[CH]CN + N#Cc1ccc(C=C[S])cc1	222.7
C-C	C=C[CH]SC=Cc1ccc(C#N)cc1 + [CH2]N	275.8
C-H	C=C[C](CN)SC=Cc1ccc(C#N)cc1 + [H] (hydrogen atom)	346.3
C-N	[CH2]C(C=C)SC=Cc1ccc(C#N)cc1 + [NH2] (amino radical)	359.7
C-S	C=CC([S])CN + [CH]=Cc1ccc(C#N)cc1	366.1
C-H	C=CC([CH]N)SC=Cc1ccc(C#N)cc1 + [H] (hydrogen atom)	385.1
C-C	[CH]=C (vinyl radical) + N#Cc1ccc(C=CS[CH]CN)cc1	397.8
N-H	C=CC(C[NH])SC=Cc1ccc(C#N)cc1 + [H] (hydrogen atom)	423.9
C-H	C=CC(CN)S[C]=Cc1ccc(C#N)cc1 + [H] (hydrogen atom)	431.4
C-H	C=CC(CN)SC=[C]c1ccc(C#N)cc1 + [H] (hydrogen atom)	433.6
C-H	C=[C]C(CN)SC=Cc1ccc(C#N)cc1 + [H] (hydrogen atom)	458.2
C-H	[CH]=CC(CN)SC=Cc1ccc(C#N)cc1 + [H] (hydrogen atom)	468.0
C-H	C=CC(CN)SC=Cc1[c]cc(C#N)cc1 + [H] (hydrogen atom)	470.6
C-H	C=CC(CN)SC=Cc1c[c]c(C#N)cc1 + [H] (hydrogen atom)	478.2
C-C	[CH]=CSC(C=C)CN + N#Cc1cc[c]cc1	492.8
C-C	C=CC(CN)SC=Cc1cc[c]cc1 + [C]#N	563.5

### CC(=O)NCOC(=O)Cc1ccc(F)cc1

bond	radicals formed	bond dissociation enthalpy (kJ/mol)
C-C	CC(=O)NCO[C]=O + [CH2]c1ccc(F)cc1	346.2
C-H	CC(=O)NCOC(=O)[CH]c1ccc(F)cc1 + [H] (hydrogen atom)	364.8
C-O	[CH2]NC(C)=O + [O]C(=O)Cc1ccc(F)cc1	368.6
C-C	[CH3] (methyl radical) + O=[C]NCOC(=O)Cc1ccc(F)cc1	378.3
C-H	[CH2]C(=O)NCOC(=O)Cc1ccc(F)cc1 + [H] (hydrogen atom)	413.2
C-H	CC(=O)N[CH]OC(=O)Cc1ccc(F)cc1 + [H] (hydrogen atom)	416.6
C-N	C[C]=O (acetyl radical) + [NH]COC(=O)Cc1ccc(F)cc1	419.0
C-C	[CH2]C(=O)OCNC(C)=O + Fc1cc[c]cc1	420.1
C-N	CC([NH])=O + [CH2]OC(=O)Cc1ccc(F)cc1	421.1
C-O	CC(=O)NC[O] + O=[C]Cc1ccc(F)cc1	428.6
N-H	CC(=O)[N]COC(=O)Cc1ccc(F)cc1 + [H] (hydrogen atom)	463.4
C-H	CC(=O)NCOC(=O)Cc1[c]cc(F)cc1 + [H] (hydrogen atom)	473.9
C-H	CC(=O)NCOC(=O)Cc1c[c]c(F)cc1 + [H] (hydrogen atom)	482.1
C-F	CC(=O)NCOC(=O)Cc1cc[c]cc1 + [F] (fluorine atom)	529.3

### O=[N+]([O-])c1cc2ccc(Br)cc2cn1

bond	radicals formed	bond dissociation enthalpy (kJ/mol)
C-Br	O=[N+]([O-])c1cc2cc[c]cc2cn1 + [Br] (bromine atom)	341.7
C-H	O=[N+]([O-])c1cc2ccc(Br)cc2[c]n1 + [H] (hydrogen atom)	450.8
C-H	O=[N+]([O-])c1cc2[c]cc(Br)cc2cn1 + [H] (hydrogen atom)	477.9
C-H	O=[N+]([O-])c1cc2c[c]c(Br)cc2cn1 + [H] (hydrogen atom)	478.8
C-H	O=[N+]([O-])c1cc2ccc(Br)[c]c2cn1 + [H] (hydrogen atom)	481.5
C-H	O=[N+]([O-])c1[c]c2ccc(Br)cc2cn1 + [H] (hydrogen atom)	483.8

### CC(=O)Oc1ccc2cc(F)oc2c1

bond	radicals formed	bond dissociation enthalpy (kJ/mol)
C-O	C[C]=O (acetyl radical) + [O]c1ccc2cc(F)oc2c1	303.4
C-C	[CH3] (methyl radical) + O=[C]Oc1ccc2cc(F)oc2c1	393.2
C-H	[CH2]C(=O)Oc1ccc2cc(F)oc2c1 + [H] (hydrogen atom)	412.6
C-O	CC([O])=O + Fc1cc2cc[c]cc2o1	416.9
C-H	CC(=O)Oc1c[c]c2cc(F)oc2c1 + [H] (hydrogen atom)	477.0
C-H	CC(=O)Oc1[c]cc2cc(F)oc2c1 + [H] (hydrogen atom)	478.2
C-H	CC(=O)Oc1[c]c2oc(F)cc2cc1 + [H] (hydrogen atom)	491.4
C-H	CC(=O)Oc1ccc2[c]c(F)oc2c1 + [H] (hydrogen atom)	511.2
C-F	CC(=O)Oc1ccc2c[c]oc2c1 + [F] (fluorine atom)	549.4

### NCC1CCN(c2ccccc2)C(=O)C1

bond	radicals formed	bond dissociation enthalpy (kJ/mol)
C-C	[CH2]N + O=C1C[CH]CCN1c1ccccc1	338.9
C-N	[NH2] (amino radical) + [CH2]C1CCN(c2ccccc2)C(=O)C1	361.0
C-H	NCC1C[CH]N(c2ccccc2)C(=O)C1 + [H] (hydrogen atom)	380.7
C-H	N[CH]C1CCN(c2ccccc2)C(=O)C1 + [H] (hydrogen atom)	386.2
C-H	NCC1[CH]C(=O)N(c2ccccc2)CC1 + [H] (hydrogen atom)	390.1
C-H	NC[C]1CCN(c2ccccc2)C(=O)C1 + [H] (hydrogen atom)	408.3
N-H	[NH]CC1CCN(c2ccccc2)C(=O)C1 + [H] (hydrogen atom)	415.9
C-H	NCC1[CH]CN(c2ccccc2)C(=O)C1 + [H] (hydrogen atom)	418.3
C-N	NCC1CC[N]C(=O)C1 + [c]1ccccc1 (phenyl radical)	436.9
C-H	NCC1CCN(c2[c]cccc2)C(=O)C1 + [H] (hydrogen atom)	468.1
C-H	NCC1CCN(c2c[c]ccc2)C(=O)C1 + [H] (hydrogen atom)	470.9
C-H	NCC1CCN(c2cc[c]cc2)C(=O)C1 + [H] (hydrogen atom)	473.4